Isomers, computed (isolated molecules, 298.15 K)

C8H6ClN5O (±0.2 kcal/mol):

isomer: ΔH relative to the lowest isomer listed (kcal/mol)
O/N=C/c1nnc(CCl)c2cncnc12: 2.3
O/N=C\c1nnc(CCl)c2cncnc12: 0.0

C2H5BO3 (±0.3 kcal/mol):

OB(O)[C@H]1CO1: 27.6
CC(=O)B(O)O: 3.2
O=CCB(O)O: 0.0

C10H18NO2P (±0.2 kcal/mol):

C[P@](CCCO)[C@H](CO)c1ccc[nH]1: 0.3
C[P@](CCCO)[C@@H](CO)c1ccc[nH]1: 0.0

C12H14O2 (±0.6 kcal/mol):

O=C(/C=C/C1CCC1)Cc1ccco1: 37.9
COCC(=O)/C=C/c1ccc(C)cc1: 14.1
Cc1ccc(/C=C/C(=O)CCO)cc1: 0.0

C13H22F2N2O2 (±0.3 kcal/mol):

O=C(OC1CNCNC1)[C@H]1CCC[C@H](C(F)F)CC1: 2.8
O=C(OC1CNCNC1)[C@H]1CCC[C@@H](C(F)F)CC1: 0.0

C11H11NO3 (±0.2 kcal/mol):

NC(=O)[C@H]1C[C@@H](c2ccccc2)OC1=O: 0.1
NC(=O)[C@H]1C[C@H](c2ccccc2)OC1=O: 0.0

C4H8OS (±0.16 kcal/mol):

C[C@H](O)/C=C\S: 0.3
C[C@H](O)/C=C/S: 0.0

C15H29BN2O3S (±0.3 kcal/mol):

OB(O)[C@H]1NCCC[C@H]1NC[C@@H]1COCC[C@H]2CCC[C@@]21S: 8.2
OB(O)[C@H]1NCCC[C@H]1NC[C@@H]1COCC[C@H]2CCC[C@]21S: 4.3
OB(O)[C@H]1NCCC[C@H]1NC[C@H]1COCC[C@@H]2CCC[C@@]21S: 1.8
OB(O)[C@H]1NCCC[C@H]1NC[C@@H]1COCC[C@@H]2CCC[C@]21S: 0.0